**Reaction enthalpies from bond strengths, calculated (gas phase, 298.15 K, bond dissociation enthalpies in kcal/mol, ±0.5 kcal/mol)**

C=CC(CCl)SC#N + hydrogen, [H][H] → hydrogen cyanide, C#N + C=CC(S)CCl; broken C-S in C=CC(CCl)SC#N 101.4, H-H in hydrogen, [H][H] 104.1; formed C-H in hydrogen cyanide, C#N 126.3, S-H in C=CC(S)CCl 87.3; ΔH 205.5 - 213.6 = -8.1 kcal/mol